Calculated bond strengths (gas phase, 298.15 K, some bonds left out, from a machine-learned potential, ±0.4 kcal/mol)

**COCC(=O)OCCl**

| bond | radicals formed | bond dissociation enthalpy (kcal/mol) |
| --- | --- | --- |
| C-O | methyl radical, [CH3] + [O]CC(=O)OCCl | 85.0 |
| C-O | methoxy radical, C[O] + [CH2]C(=O)OCCl | 78.3 |
| C-C | [CH2]OC + O=[C]OCCl | 87.8 |
| C-O | COC[C]=O + [O]CCl | 94.6 |
| C-O | COCC([O])=O + [CH2]Cl | 86.4 |
| C-Cl | [CH2]OC(=O)COC + chlorine atom, [Cl] | 81.7 |
| C-H | [CH2]OCC(=O)OCCl + hydrogen atom, [H] | 97.6 |
| C-H | CO[CH]C(=O)OCCl + hydrogen atom, [H] | 86.5 |
| C-H | COCC(=O)O[CH]Cl + hydrogen atom, [H] | 98.0 |

**COOC**

| bond | radicals formed | bond dissociation enthalpy (kcal/mol) |
| --- | --- | --- |
| C-O | methyl radical, [CH3] + CO[O] | 66.6 |
| O-O | methoxy radical, C[O] + methoxy radical, C[O] | 38.2 |

**CC(CF)CBr**

| bond | radicals formed | bond dissociation enthalpy (kcal/mol) |
| --- | --- | --- |
| C-C | methyl radical, [CH3] + FC[CH]CBr | 87.6 |
| C-C | C[CH]CBr + [CH2]F | 87.6 |
| C-F | [CH2]C(C)CBr + fluorine atom, [F] | 113.3 |
| C-C | C[CH]CF + [CH2]Br | 89.4 |
| C-Br | [CH2]C(C)CF + bromine atom, [Br] | 71.7 |
| C-H | [CH2]C(CF)CBr + hydrogen atom, [H] | 102.3 |
| C-H | C[C](CF)CBr + hydrogen atom, [H] | 94.6 |
| C-H | CC([CH]F)CBr + hydrogen atom, [H] | 100.2 |
| C-H | CC([CH]Br)CF + hydrogen atom, [H] | 99.6 |

**NCc1ccc(CO)s1**

| bond | radicals formed | bond dissociation enthalpy (kcal/mol) |
| --- | --- | --- |
| C-N | amino radical, [NH2] + [CH2]c1ccc(CO)s1 | 70.4 |
| C-C | [CH2]N + OCc1cc[c]s1 | 100.1 |
| C-C | NCc1cc[c]s1 + [CH2]O | 103.9 |
| C-O | [CH2]c1ccc(CN)s1 + hydroxyl radical, [OH] | 78.4 |
| N-H | [NH]Cc1ccc(CO)s1 + hydrogen atom, [H] | 101.0 |
| C-H | N[CH]c1ccc(CO)s1 + hydrogen atom, [H] | 79.1 |
| C-H | NCc1[c]cc(CO)s1 + hydrogen atom, [H] | 115.3 |
| C-H | NCc1c[c]c(CO)s1 + hydrogen atom, [H] | 115.1 |
| C-H | NCc1ccc([CH]O)s1 + hydrogen atom, [H] | 82.6 |
| O-H | NCc1ccc(C[O])s1 + hydrogen atom, [H] | 106.3 |